Isomers, computed (gas phase, 298.15 K, ±0.01 eV)

C9H17FN2:

{"isomer": "CC(C)[C@]12CCN[C@@H]1CN[C@@H]2F", "delta_h_relative_to_the_lowest_isomer_listed_ev": 0.990}
{"isomer": "CC(C)[C@]12CCN[C@@H]1CN[C@H]2F", "delta_h_relative_to_the_lowest_isomer_listed_ev": 0.817}
{"isomer": "CC(C)[C@]12CCN[C@H]1CN[C@H]2F", "delta_h_relative_to_the_lowest_isomer_listed_ev": 0.048}
{"isomer": "CC(C)[C@]12CCN[C@H]1CN[C@@H]2F", "delta_h_relative_to_the_lowest_isomer_listed_ev": 0.000}

C8H15O5P:

{"isomer": "COP(=O)(OC)O[C@H]1CCC[C@@H]1C=O", "delta_h_relative_to_the_lowest_isomer_listed_ev": 0.001}
{"isomer": "COP(=O)(OC)O[C@H]1CCC[C@H]1C=O", "delta_h_relative_to_the_lowest_isomer_listed_ev": 0.000}

C10H12O3:

{"isomer": "CC[C@H]1COC(=O)[C@H]1c1ccco1", "delta_h_relative_to_the_lowest_isomer_listed_ev": 0.016}
{"isomer": "CC[C@H]1COC(=O)[C@@H]1c1ccco1", "delta_h_relative_to_the_lowest_isomer_listed_ev": 0.000}

C6H12N2OS:

{"isomer": "CS[C@H]1NC(=O)[C@H]1N(C)C", "delta_h_relative_to_the_lowest_isomer_listed_ev": 0.025}
{"isomer": "CS[C@H]1NC(=O)[C@@H]1N(C)C", "delta_h_relative_to_the_lowest_isomer_listed_ev": 0.000}

C4H5NO2S:

{"isomer": "O=CCC(=O)/N=C\\S", "delta_h_relative_to_the_lowest_isomer_listed_ev": 0.011}
{"isomer": "O=CCC(=O)/N=C/S", "delta_h_relative_to_the_lowest_isomer_listed_ev": 0.000}

C5H5F3S:

{"isomer": "C=C(/C=C\\S)C(F)(F)F", "delta_h_relative_to_the_lowest_isomer_listed_ev": 0.051}
{"isomer": "C=C(/C=C/S)C(F)(F)F", "delta_h_relative_to_the_lowest_isomer_listed_ev": 0.000}

C14H15N5O3:

{"isomer": "CCOc1cccc(C(=O)O/N=C(\\CN)c2cnnnc2)c1", "delta_h_relative_to_the_lowest_isomer_listed_ev": 0.025}
{"isomer": "CCOc1cccc(C(=O)O/N=C(/CN)c2cnnnc2)c1", "delta_h_relative_to_the_lowest_isomer_listed_ev": 0.000}

C10H18N4O2Si:

{"isomer": "CCC(=O)c1n[nH]nc1C/C=N\\O[Si](C)(C)C", "delta_h_relative_to_the_lowest_isomer_listed_ev": 0.025}
{"isomer": "CCC(=O)c1n[nH]nc1C/C=N/O[Si](C)(C)C", "delta_h_relative_to_the_lowest_isomer_listed_ev": 0.000}